# Conformers of CN(/C=C/[SiH3])CN, computed (isolated molecules, atoms numbered as in the SMILES, hydrogens last, ±0.1 kcal/mol)

{"conformer": "1", "shape": "C1-N2-C3-C4 -7°; C1-N2-C6-N7 -68°; N2-C6-N7-H18 63°", "delta_e_kcal_per_mol": 0.00}
{"conformer": "2", "shape": "C1-N2-C3-C4 -8°; C1-N2-C6-N7 -63°; N2-C6-N7-H18 -73°", "delta_e_kcal_per_mol": 1.05}
{"conformer": "3", "shape": "C1-N2-C3-C4 157°; C1-N2-C6-N7 -71°; N2-C6-N7-H18 -72°", "delta_e_kcal_per_mol": 1.90}
{"conformer": "4", "shape": "C1-N2-C3-C4 -10°; C1-N2-C6-N7 -73°; N2-C6-N7-H18 -165°", "delta_e_kcal_per_mol": 2.32}